**Geometry (calculated, gas phase, Å, at the energy minimum)**

30
C11H12N6O
N 1.278 0.364 -1.820
H 1.052 1.733 4.246
N 0.401 0.762 -2.767
H -2.601 2.924 1.646
N 1.172 0.336 2.744
C 0.573 1.369 3.346
C 1.305 -1.238 0.991
C -0.587 1.971 2.899
C 0.598 -0.114 1.619
C -2.889 1.699 -0.025
H 0.576 1.598 -3.292
H -2.153 1.901 -0.811
H 1.878 -1.841 1.686
H -1.020 2.798 3.446
C -1.204 1.476 1.742
H -1.430 0.000 -3.553
N 2.233 -3.019 -1.965
C 0.725 -0.754 -1.383
H 3.021 -4.289 -3.071
O 3.011 -4.171 -2.119
H -1.023 -0.036 0.213
N -2.387 2.009 1.294
C 1.355 -1.559 -0.316
C -0.614 -0.112 -2.861
C 2.118 -2.728 -0.725
H -3.775 2.299 -0.210
H 2.592 -3.342 0.037
N -0.448 -1.091 -1.997
C -0.585 0.406 1.095
H -3.172 0.649 -0.090

Structure: CNc1ccnc(/C=C(/C=N/O)c2nc[nH]n2)c1

30
C11H12N6O
H -4.114 -2.478 -2.937
H -4.640 -3.857 -0.825
C -2.265 -2.006 -0.428
H 1.118 4.177 -1.517
H 3.271 2.519 2.077
H 3.233 3.941 0.150
H 0.670 1.737 -1.261
N -2.550 -1.673 -1.725
C 2.074 2.297 0.287
O -0.109 -3.797 0.539
N 2.698 3.301 -0.407
H 2.145 0.671 3.251
C 2.146 3.824 -1.636
H -1.018 -1.494 2.566
N -0.360 -3.195 1.782
C 2.476 1.971 1.589
C -0.600 -0.279 -0.140
C -3.584 -2.433 -2.002
N -3.909 -3.179 -0.933
C 1.844 0.930 2.243
H -0.947 0.069 -1.105
C 1.041 1.539 -0.266
N -3.073 -2.918 0.093
C -1.187 -1.387 0.348
H 0.222 -4.659 0.799
N 0.863 0.189 1.722
H 2.764 4.653 -1.968
C 0.476 0.498 0.476
H 2.161 3.063 -2.415
C -0.847 -2.024 1.641

Structure: CNc1ccnc(/C=C(\C=N/O)c2nc[nH]n2)c1

30
C11H12N6O
C -0.390 -0.585 -0.446
N 3.194 1.522 -1.674
C 1.990 1.128 -1.492
H 2.374 3.429 3.673
N 1.749 2.067 2.151
H -4.540 -3.034 1.855
N 2.737 3.934 1.632
N -3.353 -2.684 0.202
C -2.239 -2.143 -0.386
C -0.711 -1.975 -2.223
H 4.465 1.637 -3.024
H -2.348 -3.357 -2.175
H -3.924 -1.390 1.744
H -2.848 -2.698 2.261
N 0.007 -1.001 -1.658
H -0.005 0.674 1.255
H -3.659 -3.560 -0.180
H -1.756 -0.753 1.197
C 1.906 2.217 0.798
H -0.374 -2.301 -3.199
C 1.386 1.231 -0.165
C -1.494 -1.129 0.219
C -3.671 -2.439 1.589
N 2.504 3.345 0.442
O 3.564 1.308 -3.008
C -1.818 -2.573 -1.651
H 1.423 0.669 -2.290
H 3.205 4.820 1.669
C 0.341 0.476 0.249
C 2.286 3.163 2.635

Structure: CNc1ccnc(/C=C(\C=N\O)c2nc[nH]n2)c1

18
C6H10O2
O -2.195 0.206 0.250
H 1.399 0.916 -1.350
H -0.489 -1.384 -0.652
C -0.937 0.590 -0.019
H -3.893 0.647 1.241
C 1.964 -0.458 0.173
O -0.437 1.586 0.438
H 1.622 -0.742 -1.907
C -0.271 -0.366 -0.974
C 1.232 -0.131 -1.092
H 1.722 0.149 1.037
H -2.991 2.078 0.667
H 3.130 -2.052 -0.566
C 2.863 -1.435 0.283
H -0.760 -0.233 -1.941
H -2.405 1.177 2.074
C -2.912 1.092 1.117
H 3.360 -1.638 1.220

Structure: C=CCCC(=O)OC

21
C8H10N2O
H 1.991 0.470 0.219
H -1.684 3.433 0.819
N -2.409 1.719 1.692
C -0.073 0.456 0.754
H -1.039 -1.313 -1.352
H 1.403 -1.088 0.825
H -2.925 -0.104 2.487
C -1.034 -0.244 1.478
O 2.274 -2.309 -2.394
H 0.394 2.407 -0.040
H -0.902 -1.295 1.691
H 3.094 -0.644 -1.620
N -0.120 -1.724 -1.273
H 0.699 0.171 -1.846
C 1.148 -0.225 0.209
C 0.914 -0.716 -1.226
C -2.169 0.426 1.920
H 0.037 -2.340 -2.060
C 2.200 -1.270 -1.788
C -1.483 2.384 0.995
C -0.317 1.805 0.512

Structure: N[C@H](C=O)Cc1ccncc1